Deprotonation enthalpies of CC(=CCC#N)C1CCC1, computed (isolated molecules, 298.15 K, ±2 kJ/mol)

ion formed: atom | deprotonation enthalpy (kJ/mol)
CC(=C[CH-]C#N)C1CCC1: C | 1492